Computed positions (Å) and forces (eV/Å, ±0.009), a distorted molecule. Atoms in the order of the SMILES, hydrogens last

## C#CC[C@H](O)C(=O)CC(=C)C

Energy above the relaxed shape: 0.595 eV

atom x y z Fx Fy Fz
C1 -2.173 2.273 -1.046 0.214 -1.401 0.768
C2 -2.230 1.171 -0.506 -0.559 2.691 -1.184
C3 -2.493 -0.093 0.130 0.223 -0.648 0.596
C4 -1.268 -1.019 0.049 0.174 -1.275 0.453
O5 -1.737 -2.371 0.324 0.851 1.356 -0.041
C6 -0.150 -0.615 1.055 -2.815 -3.018 0.834
O7 0.009 -1.326 2.040 0.046 0.118 -0.582
C8 0.595 0.561 0.845 2.632 3.462 0.614
C9 1.714 0.347 -0.161 -1.359 0.589 -1.813
C10 1.559 0.876 -1.402 0.509 0.238 -0.210
C11 2.781 -0.620 0.171 0.252 -0.771 -1.002
H12 -2.027 3.249 -1.473 -0.095 -0.455 0.131
H13 -2.801 0.041 1.187 0.234 -0.035 -0.506
H14 -3.310 -0.628 -0.363 0.139 0.178 -0.044
H15 -0.819 -0.970 -0.956 -0.338 -0.132 0.185
H16 -1.290 -2.623 1.149 -0.076 0.113 -0.170
H17 0.019 1.436 0.518 -0.146 -0.538 -0.032
H18 1.048 0.842 1.828 -0.264 -0.258 -0.625
H19 2.329 0.668 -2.169 -0.484 0.111 0.501
H20 0.748 1.571 -1.743 0.714 -0.861 0.772
H21 2.324 -1.567 0.534 0.546 0.335 -0.574
H22 3.521 -0.721 -0.666 -1.035 -0.393 0.518
H23 3.380 -0.275 0.962 0.640 0.594 1.411